**Calculated reaction enthalpies from bond strengths (gas phase, 298.15 K, bond dissociation enthalpies in kJ/mol, ±2 kJ/mol)**

O=C(Cl)c1nnns1 + Br → Brc1nnns1 + O=CCl: ΔH 46.2 kJ/mol
  broken: C-C in O=C(Cl)c1nnns1 397.2, Br-H in Br 364.7
  formed: C-Br in Brc1nnns1 334.2, C-H in O=CCl 381.5

CC(C)COC(=O)CF + N → CC(C)COC(=O)C(N)F + [H][H]: ΔH 32.5 kJ/mol
  broken: C-H in CC(C)COC(=O)CF 390.8, N-H in N 448.6
  formed: C-N in CC(C)COC(=O)C(N)F 371.5, H-H in [H][H] 435.4

O=CN1CC1 + N → NC=O + C1CN1: ΔH -9.2 kJ/mol
  broken: C-N in O=CN1CC1 349.9, N-H in N 448.6
  formed: C-N in NC=O 416.0, N-H in C1CN1 391.7

C=CSC(C=C)C(=C)C + C → C=CC(C)C(=C)C + C=CS: ΔH 9.4 kJ/mol
  broken: C-S in C=CSC(C=C)C(=C)C 185.6, C-H in C 438.0
  formed: C-C in C=CC(C)C(=C)C 274.3, S-H in C=CS 339.9

CCC(C)(C)CC=O + OO → CCO + CC(C)(O)CC=O: ΔH -237.2 kJ/mol
  broken: C-C in CCC(C)(C)CC=O 352.2, O-O in OO 209.5
  formed: C-O in CCO 392.7, C-O in CC(C)(O)CC=O 406.2